**Computed isomers (isolated molecules, 298.15 K)**

**C6H7NS2 (±0.018 eV)**

{"isomer": "Nc1ccc(S)c(S)c1", "relative_enthalpy_ev": 0.000}
{"isomer": "c1nc2c(s1)SCCC2", "relative_enthalpy_ev": 0.140}

**C4H6FNO3S (±0.009 eV)**

{"isomer": "CS(=O)(=O)CC(=O)/N=C/F", "relative_enthalpy_ev": 0.000}
{"isomer": "CS(=O)(=O)CC(=O)/N=C\\F", "relative_enthalpy_ev": 0.076}

**C13H24N2O3S (±0.04 eV)**

{"isomer": "C=C[C@]12CC[C@H](CCO)C[C@@H]1CC[C@@H](S(N)(=O)=O)N2", "relative_enthalpy_ev": 0.000}
{"isomer": "O=S(=O)(NC1CCCCC1)[C@]12CCCC[C@H]1CNO2", "relative_enthalpy_ev": 0.962}
{"isomer": "CCC[C@]1(CCO)CC[C@@H]1/N=N/[C@@H]1CS[C@H](CO)O1", "relative_enthalpy_ev": 2.118}

**C15H21N3OS (±0.013 eV)**

{"isomer": "O=C(Nc1ccccc1)N[C@H]1CC[C@H]2CCS[C@H]2NC1", "relative_enthalpy_ev": 0.000}
{"isomer": "O=C(Nc1ccccc1)N[C@H]1CC[C@@H]2CCS[C@@H]2NC1", "relative_enthalpy_ev": 0.065}
{"isomer": "O=C(Nc1ccccc1)N[C@H]1CC[C@@H]2CCS[C@H]2NC1", "relative_enthalpy_ev": 0.123}
{"isomer": "O=C(Nc1ccccc1)N[C@H]1CC[C@H]2CCS[C@@H]2NC1", "relative_enthalpy_ev": 0.128}